**Computed tautomers (isolated molecules, 298.15 K, from a machine-learned potential, ±0.2 kcal/mol)**

| tautomer A | tautomer B | ΔH (A to B) (kcal/mol) | ΔG (A to B) (kcal/mol) |
| --- | --- | --- | --- |
| NC#CO | NC=C=O | -27.5 | -27.4 |